Reaction energies, calculated (gas phase, 298.15 K, ±0.7 kcal/mol)

reaction: type; ΔH (kcal/mol)
C1CSc2snnc2C1 + OO = O=S1CCCc2nnsc21 + O: oxidation of the sulfur atom with hydrogen peroxide; -46.6
C1CSc2snnc2C1 + ClCl = ClC1CSc2snnc2C1 + Cl: chlorination of a saturated carbon; -29.7
C1CSc2snnc2C1 + ClCl = ClC1CCc2nnsc2S1 + Cl: chlorination of a saturated carbon; -28.0
CC#CN(C(=O)O)c1ccc(Cl)cc1 + [H][H] = CC=CN(C(=O)O)c1ccc(Cl)cc1: hydrogenation of the C#C bond to C=C; -48.3
CC#CN(C(=O)O)c1ccc(Cl)cc1 + C = C#CN(C(=O)O)c1ccc(Cl)cc1 + CC: exchange of groups with methane; 7.1
CC#CN(C(=O)O)c1ccc(Cl)cc1 + O = CC#CNc1ccc(Cl)cc1 + O=C(O)O: hydrolysis of the C(=O)-N bond; -0.8
CC#CN(C(=O)O)c1ccc(Cl)cc1 + ClCl = O=C(O)N(C#CCCl)c1ccc(Cl)cc1 + Cl: chlorination of a saturated carbon; -24.6
O=Cc1ccc(C2CC2)nn1 + C#N = N#CC(O)c1ccc(C2CC2)nn1: addition of hydrogen cyanide to the carbonyl group; -11.6
O=Cc1ccc(C2CC2)nn1 + ClCl = O=Cc1ccc(C2CC2Cl)nn1 + Cl: chlorination of a saturated carbon; -27.7
O=Cc1ccc(C2CC2)nn1 + OO = O=C(O)c1ccc(C2CC2)nn1 + O: oxidation of the C(=O)-H group with hydrogen peroxide; -87.9
O=Cc1ccc(C2CC2)nn1 + O = OC(O)c1ccc(C2CC2)nn1: hydration of the carbonyl group; -5.8
CC(=O)C1CCCCC1 + CO = COC(C)(O)C1CCCCC1: addition of methanol to the carbonyl group; -8.5
CC(=O)C1CCCCC1 + C#N = CC(O)(C#N)C1CCCCC1: addition of hydrogen cyanide to the carbonyl group; -11.3
CC(=O)C1CCCCC1 + [H][H] = CC(O)C1CCCCC1: hydrogenation of the C=O bond; -11.8
CC(=O)C1CCCCC1 + ClCl = CC(=O)C1CCCC(Cl)C1 + Cl: chlorination of a saturated carbon; -32.6
COc1cc(O)[nH]n1 + ClCl = Oc1cc(OCCl)n[nH]1 + Cl: chlorination of a saturated carbon; -29.4
COc1cc(O)[nH]n1 + ClCl = COc1n[nH]c(O)c1Cl + Cl: chlorination of the aromatic ring; -26.0
COc1cc(O)[nH]n1 + O[N+](=O)[O-] = COc1n[nH]c(O)c1[N+](=O)[O-] + O: nitration of the aromatic ring with nitric acid; -33.4
CC(=O)c1cccc(C=CCO)c1 + [H][H] = CC(O)c1cccc(C=CCO)c1: hydrogenation of the C=O bond; -12.2
CC(=O)c1cccc(C=CCO)c1 + ClCl = CC(=O)c1cc(Cl)cc(C=CCO)c1 + Cl: chlorination of the aromatic ring; -28.9
CC(=O)c1cccc(C=CCO)c1 + ClCl = CC(=O)c1cc(C=CCO)ccc1Cl + Cl: chlorination of the aromatic ring; -25.2
CC(=O)c1cccc(C=CCO)c1 + O = CC(=O)c1cccc(CC(O)CO)c1: addition of water to the C=C bond; -10.9
CC(Br)C#Cc1nc(C#N)n(CN)n1 + C = CC#Cc1nc(C#N)n(CN)n1 + CCBr: exchange of groups with methane; 0.5
CC(Br)C#Cc1nc(C#N)n(CN)n1 = C=CC#Cc1nc(C#N)n(CN)n1 + Br: loss of hydrogen bromide; 14.0
CC(Br)C#Cc1nc(C#N)n(CN)n1 + [H][H] = CC(Br)C=Cc1nc(C#N)n(CN)n1: hydrogenation of the C#C bond to C=C; -47.5
CC(Br)C#Cc1nc(C#N)n(CN)n1 + ClCl = CC(Cl)(Br)C#Cc1nc(C#N)n(CN)n1 + Cl: chlorination of a saturated carbon; -24.1
NCCOC(=S)CC(N)=O + ClCl = NCCOC(=S)C(Cl)C(N)=O + Cl: chlorination of a saturated carbon; -24.5
NCCOC(=S)CC(N)=O + ClCl = NC(=O)CC(=S)OCC(N)Cl + Cl: chlorination of a saturated carbon; -33.9
NCCOC(=S)CC(N)=O + C = CCOC(=S)CC(N)=O + CN: exchange of groups with methane; 4.8
NCCOC(=S)CC(N)=O + C = CCC(N)=O + NCCOC=S: exchange of groups with methane; 8.2
CC(=O)C=CC(C=O)CC#N + Br = CC(=O)C(Br)CC(C=O)CC#N: addition of hydrogen bromide to the C=C bond; -16.0
CC(=O)C=CC(C=O)CC#N + Br = CC(=O)CC(Br)C(C=O)CC#N: addition of hydrogen bromide to the C=C bond; -15.7
CC(=O)C=CC(C=O)CC#N + Cl = CC(=O)C(Cl)CC(C=O)CC#N: addition of hydrogen chloride to the C=C bond; -11.4
CC(=O)C=CC(C=O)CC#N + C = CC(=O)C=CCCC#N + CC=O: exchange of groups with methane; 2.1
CCc1ccc2nc(C(C)C)[nH]c2c1 + ClCl = CCc1cc2[nH]c(C(C)C)nc2cc1Cl + Cl: chlorination of the aromatic ring; -29.6
CCc1ccc2nc(C(C)C)[nH]c2c1 + C = CCC + CCc1ccc2nc(C)[nH]c2c1: exchange of groups with methane; 3.8
CCc1ccc2nc(C(C)C)[nH]c2c1 + ClCl = CCc1ccc2nc(C(C)C)[nH]c2c1Cl + Cl: chlorination of the aromatic ring; -30.8
CCc1ccc2nc(C(C)C)[nH]c2c1 + C = CC + CCc1ccc2nc(CC)[nH]c2c1: exchange of groups with methane; 4.0
CC(=O)OC1CC(Br)OC1=O + ClCl = CC(=O)OC1CC(Cl)(Br)OC1=O + Cl: chlorination of a saturated carbon; -25.4
CC(=O)OC1CC(Br)OC1=O + O = CC(=O)O + O=C1OC(Br)CC1O: hydrolysis of the C(=O)-O bond; 0.6
CC(=O)OC1CC(Br)OC1=O + ClCl = CC(=O)OC1C(=O)OC(Br)C1Cl + Cl: chlorination of a saturated carbon; -26.8
CC(=O)OC1CC(Br)OC1=O + C = CC + O=COC1CC(Br)OC1=O: exchange of groups with methane; 10.7
C[Si](C)(C)OC=Cc1cccs1 + C = C=CO[Si](C)(C)C + Cc1cccs1: exchange of groups with methane; 9.0
C[Si](C)(C)OC=Cc1cccs1 + O[N+](=O)[O-] = C[Si](C)(C)OC=Cc1cc([N+](=O)[O-])cs1 + O: nitration of the aromatic ring with nitric acid; -27.5
C[Si](C)(C)OC=Cc1cccs1 + O[N+](=O)[O-] = C[Si](C)(C)OC=Cc1sccc1[N+](=O)[O-] + O: nitration of the aromatic ring with nitric acid; -27.6
C[Si](C)(C)OC=Cc1cccs1 + ClCl = C[Si](C)(CCl)OC=Cc1cccs1 + Cl: chlorination of a saturated carbon; -23.6